## Conformers of OCc1cncs1, calculated (isolated molecules, atoms numbered as in the SMILES, hydrogens last, from a machine-learned potential, ±0.4 kJ/mol)

conformer	shape	ΔE (kJ/mol)
1	H8-O1-C2-C3 -56°; O1-C2-C3-C4 118°	0.0
2	H8-O1-C2-C3 55°; O1-C2-C3-C4 96°	4.7
3	H8-O1-C2-C3 178°; O1-C2-C3-C4 -1°	8.7